**Geometry (calculated, isolated molecules, Å, at the energy minimum)**

47
C17H24N4O2
C 0.47 3.14 -0.80
C -2.21 0.22 2.09
H 3.59 0.04 1.29
H -4.40 0.25 0.38
H -0.42 1.95 1.46
H 0.11 4.01 -1.35
C 0.56 0.24 0.62
H 1.47 0.52 -1.74
C 2.11 1.20 -1.15
H -1.61 2.67 -0.58
H 2.50 -2.89 -4.00
H 1.64 2.73 -2.56
C 3.77 -0.31 -0.69
N 3.29 -1.50 -1.41
H 0.72 3.51 0.20
C -3.70 -1.34 3.29
H -6.80 -2.51 2.59
C 3.23 -3.12 -3.22
H 0.57 -0.23 1.61
H 3.77 0.84 -2.36
H -6.49 -1.02 0.64
C -4.52 -0.41 1.23
N 3.52 0.92 -1.38
H -2.92 -1.40 4.03
H -2.31 0.21 0.06
C 1.95 0.80 0.32
C -3.51 -0.52 2.18
O -1.54 0.46 3.08
C -5.88 -1.95 2.48
N 2.99 -0.23 0.53
H 2.75 -3.76 -2.47
C -5.70 -1.12 1.38
C -0.56 1.28 0.61
C -0.67 2.13 -0.65
N -1.84 0.62 0.85
C 1.74 2.64 -1.48
H 4.06 -3.65 -3.68
C -4.88 -2.06 3.44
O 4.50 -1.10 -3.27
H 2.75 -2.15 -0.87
H 2.59 3.27 -1.19
H -5.02 -2.70 4.30
H 0.34 -0.54 -0.11
H -0.74 1.49 -1.54
C 3.75 -1.83 -2.64
H 2.15 1.66 0.96
H 4.84 -0.43 -0.49
SMILES: CC(=O)N[C@H]1N[C@@H]2CCC[C@@H](NC(=O)c3ccccc3)C[C@H]2N1

29
C11H6BrF3N4O4
N -1.62 -2.12 0.04
H -1.27 -5.92 1.82
H 1.41 5.84 0.53
C 0.82 1.36 -0.03
F -2.51 -4.87 -1.64
H 3.24 4.62 -1.82
H -0.40 1.84 1.67
C 0.27 2.21 0.91
C -1.41 -4.23 1.05
Br -0.10 4.76 2.13
C -1.98 -3.37 0.08
C -0.71 -1.75 0.95
N -0.54 -3.78 1.92
O 1.84 5.35 -0.18
O 0.97 -0.89 -0.82
H 2.10 1.15 -1.74
H 3.50 3.08 -2.45
C 1.47 4.05 -0.10
C 1.69 1.84 -1.01
O -0.35 -0.44 0.95
O -1.77 -5.51 1.09
N -0.16 -2.50 1.87
C 0.53 -0.08 -0.05
N 2.84 3.72 -2.05
F -4.08 -4.33 -0.27
C 0.61 3.55 0.86
C -3.01 -3.87 -0.91
F -3.40 -2.91 -1.73
C 2.03 3.19 -1.06
SMILES: Nc1cc(C(=O)Oc2nnc(O)c(C(F)(F)F)n2)cc(Br)c1O

22
C11H10O
C 1.73 1.90 0.52
C 1.58 -2.39 -1.01
C 0.09 -0.91 -0.37
C -3.40 -0.84 1.29
C -1.51 0.79 0.45
C -2.51 -0.11 0.89
H 2.74 2.06 0.15
H 1.67 1.46 1.50
H 0.32 -4.15 -0.83
H 0.92 3.70 -0.51
C -0.52 -2.13 -0.32
C -0.32 0.46 -0.10
H -0.09 3.11 0.87
C 0.66 2.88 0.13
H 1.01 1.44 -1.50
H -4.17 -1.48 1.63
C 0.45 -3.09 -0.74
C 0.67 1.50 -0.47
H -1.74 1.84 0.58
O 1.38 -1.06 -0.79
H -1.54 -2.31 -0.03
H 2.56 -2.67 -1.34
SMILES: C#C/C=C(\c1ccco1)C1CC1

34
C14H13N5O2
C 1.38 -2.69 2.14
C -1.01 -2.30 1.64
C -1.77 -0.23 1.03
H -0.23 2.39 1.66
C -0.53 0.34 1.10
N -2.89 1.86 -3.07
H 2.41 2.14 -1.96
H -3.37 3.07 -1.48
H -0.86 -1.50 -1.50
H 0.79 -1.73 -1.77
H -1.75 0.45 -4.09
H 2.14 1.04 1.36
N -0.03 -1.18 -1.99
C 2.66 -2.20 2.24
C -0.31 1.79 0.75
C -1.02 1.02 -2.06
N -2.03 -1.55 1.29
H 1.16 -3.72 2.36
C 0.17 0.18 -1.90
H 3.47 -2.85 2.53
C -1.62 1.93 -1.20
H 3.93 -0.47 2.03
O -1.41 2.37 0.04
C 1.91 0.01 1.58
H -1.22 -3.34 1.85
N -2.72 2.40 -1.84
H -2.63 0.36 0.74
O 1.46 2.01 -1.88
C 0.32 -1.83 1.76
C 2.92 -0.84 1.95
H 0.59 1.93 0.16
N 1.39 0.59 -1.80
C 0.58 -0.47 1.48
C -1.87 1.03 -3.19
SMILES: N/C(=N/O)c1cn[nH]c1OCc1cncc2ccccc12

34
C14H13N5O2
C -0.06 -1.00 -2.12
C 0.03 0.22 1.70
N 1.45 -2.68 -1.80
H 0.48 -3.41 -0.14
H 1.78 3.14 1.47
H 2.63 -0.42 4.52
O -1.46 -1.72 -0.14
H -0.28 1.97 -3.55
C -1.97 -0.43 0.25
C 1.14 -1.63 -2.54
C 1.91 -0.23 3.74
C 1.01 1.19 2.00
C -0.45 -1.74 -1.02
N 0.17 2.67 0.30
H -2.63 -0.66 1.09
H 1.75 -1.37 -3.39
H -0.75 -1.73 2.24
H 1.04 1.22 -2.80
H -2.55 -0.01 -0.57
C -0.68 0.16 -2.75
H 0.89 -2.11 4.02
C -0.89 0.53 0.66
H 2.70 1.70 3.24
H -3.29 1.37 -3.48
N 0.47 -2.71 -0.87
N -1.96 0.22 -2.82
C 1.02 2.39 1.25
C -0.00 -0.98 2.45
N 0.17 1.11 -3.28
C 0.92 -1.19 3.45
C 1.96 0.94 3.03
H -1.46 1.99 -0.78
O -2.34 1.47 -3.40
C -0.77 1.74 0.02
SMILES: N/C(=N\O)c1cn[nH]c1OCc1cncc2ccccc12

18
C6H9NO2
O 1.55 0.64 0.82
H -1.44 0.04 3.47
H 1.23 0.85 2.87
H -2.49 0.33 2.07
C 0.18 0.00 -2.59
N -0.43 -0.16 0.22
H 1.85 1.08 -1.75
H 0.61 -0.00 -3.58
C -1.62 -0.23 2.43
H -0.51 0.85 -2.51
C 0.78 0.54 1.95
H 1.99 -0.67 -1.65
H -1.87 -1.29 2.38
H -0.92 -1.19 -1.56
C 0.75 0.20 -0.18
C 1.29 0.16 -1.56
O -0.52 -1.22 -2.44
C -0.43 0.06 1.60
SMILES: Cc1coc(CCO)n1